Enthalpies of isomers, computed (gas phase, 298.15 K):

**C11H17F3N4OS (±0.013 eV)**

isomer	relative enthalpy (eV)
CC(C)[C@H]1NS[C@@H](Oc2[nH]ccc2C(F)(F)F)[C@H]1NN	0.063
CC(C)[C@H]1NS[C@H](Oc2[nH]ccc2C(F)(F)F)[C@H]1NN	0.054
CC(C)[C@H]1NS[C@H](Oc2[nH]ccc2C(F)(F)F)[C@@H]1NN	0.049
CC(C)[C@H]1NS[C@@H](Oc2[nH]ccc2C(F)(F)F)[C@@H]1NN	0.000

**C17H17ClN2OS (±0.04 eV)**

isomer	relative enthalpy (eV)
CSc1cc(Cc2c(C(C)C)cnc3cc(Cl)ccc23)on1	1.501
C=Cc1cc(S)ccc1NC(=O)Nc1c(C)cc(C)cc1Cl	0.000

**C9H9NO4 (±0.01 eV)**

isomer	relative enthalpy (eV)
NC(=O)[C@H](O)/C=C/C(=O)c1ccco1	0.157
NC(=O)[C@H](O)/C=C\C(=O)c1ccco1	0.000

**C16H13N5O2S (±0.04 eV)**

isomer	relative enthalpy (eV)
O=C(Nc1ccccc1)[C@H](Cn1nccn1)OC#Cc1cnsc1	2.219
CC(=O)c1nsc2c1C[C@H]2NC(=O)Nc1cccc2ccnnc12	0.624
CC(=O)c1c(O)cnnc1/C=C/c1ccc(Nc2ncsn2)cc1	0.171
O=C(Cc1[nH]cnc1/N=C/c1ccco1)c1cnc2c(n1)SCC2	0.000

**C9H16O2 (±0.009 eV)**

isomer	relative enthalpy (eV)
COC/C=C(/O)CC1CCC1	0.174
COC/C=C(\O)CC1CCC1	0.000

**C13H13NO2 (±0.011 eV)**

isomer	relative enthalpy (eV)
O/N=C(\Cc1ccccc1)Cc1ccco1	0.009
O/N=C(/Cc1ccccc1)Cc1ccco1	0.000